Calculated conformers (gas phase, atoms numbered as in the SMILES, hydrogens last, from a machine-learned potential, ±0.4 kJ/mol)

CP(C)[C@@H]1[C@@H]2CCC[C@H]2CC[C@@H]1NC1CCCCC1:

conformer	shape	relative energy (kJ/mol)
1	C1-P2-C4-C5 168°; C11-C12-N13-C14 173°; C12-N13-C14-C15 -180°; P2 on C4 axial; C6 on C5 equatorial; C8 on C9 equatorial; N13 on C12 equatorial; N13 on C14 equatorial	0.00
2	C1-P2-C4-C5 22°; C11-C12-N13-C14 -178°; C12-N13-C14-C15 -61°; P2 on C4 axial; C6 on C5 equatorial; C8 on C9 equatorial; N13 on C12 equatorial; N13 on C14 axial	4.61
3	C1-P2-C4-C5 -94°; C11-C12-N13-C14 126°; C12-N13-C14-C15 -167°; P2 on C4 axial; C6 on C5 equatorial; C8 on C9 equatorial; N13 on C12 equatorial; N13 on C14 equatorial	4.66
4	C1-P2-C4-C5 165°; C11-C12-N13-C14 96°; C12-N13-C14-C15 -160°; P2 on C4 axial; C6 on C5 equatorial; C8 on C9 equatorial; N13 on C12 equatorial; N13 on C14 axial	4.90
5	C1-P2-C4-C5 -142°; C11-C12-N13-C14 81°; C12-N13-C14-C15 82°; P2 on C4 axial; C6 on C5 equatorial; C8 on C9 equatorial; N13 on C12 equatorial; N13 on C14 equatorial	4.94

CP(C)[C@@H]1[C@@H]2CCC[C@H]2CC[C@H]1NC1CCCCC1:

conformer	shape	relative energy (kJ/mol)
1	C1-P2-C4-C5 170°; C11-C12-N13-C14 -150°; C12-N13-C14-C15 -166°	0.00
2	C1-P2-C4-C5 173°; C11-C12-N13-C14 -60°; C12-N13-C14-C15 163°	18.72
3	C1-P2-C4-C5 53°; C11-C12-N13-C14 -139°; C12-N13-C14-C15 76°	20.01
4	C1-P2-C4-C5 173°; C11-C12-N13-C14 64°; C12-N13-C14-C15 137°	27.02
5	C1-P2-C4-C5 -88°; C11-C12-N13-C14 -62°; C12-N13-C14-C15 98°	27.24

N#CC[C@@H](O)Cl:

conformer	shape	relative energy (kJ/mol)
1	C2-C3-C4-O5 174°; C3-C4-O5-H10 179°	0.00
2	C2-C3-C4-O5 -59°; C3-C4-O5-H10 179°	3.50
3	C2-C3-C4-O5 63°; C3-C4-O5-H10 -83°	9.98

C#Cc1ccnnc1C=O:

conformer	shape	relative energy (kJ/mol)
1	N7-C8-C9-O10 179°	0.00
2	N7-C8-C9-O10 -1°	14.68